Computed bond dissociation enthalpies (isolated molecules, 298.15 K, ±2 kJ/mol)

**CC(=O)C(C)(C)C**

bond: radicals formed | bond dissociation enthalpy (kJ/mol)
C-C: C[C](C)C(C)=O + [CH3] | 325
C-C: C[C]=O + C[C](C)C | 332
C-C: [CH3] + CC(C)(C)[C]=O | 346
C-H: [CH2]C(=O)C(C)(C)C + [H] | 402
C-H: [CH2]C(C)(C)C(C)=O + [H] | 425

**N#CCNC(=O)C(N)O**

C-N: N#CCNC(=O)[CH]O + [NH2] | 335
C-H: N#CCNC(=O)[C](N)O + [H] | 352
C-H: N#C[CH]NC(=O)C(N)O + [H] | 355
C-C: N#CCN[C]=O + N[CH]O | 371
C-N: [CH2]C#N + [NH]C(=O)C(N)O | 372
C-O: N#CCNC(=O)[CH]N + [OH] | 372
C-N: N#CC[NH] + NC(O)[C]=O | 430
N-H: N#CCNC(=O)C([NH])O + [H] | 432
O-H: N#CCNC(=O)C(N)[O] + [H] | 456
C-C: [C]#N + [CH2]NC(=O)C(N)O | 458
N-H: N#CC[N]C(=O)C(N)O + [H] | 471

**CNC1CCC1N(C)C**

C-N: C[N]C1CCC1NC + [CH3] | 330
C-N: [CH3] + CN(C)C1CCC1[NH] | 339
C-N: CNC1[CH]CC1 + C[N]C | 349
C-N: C[NH] + CN(C)C1[CH]CC1 | 364
C-H: CNC1CC[C]1N(C)C + [H] | 383
C-H: [CH2]NC1CCC1N(C)C + [H] | 387
C-H: [CH2]N(C)C1CCC1NC + [H] | 389
C-H: CN[C]1CCC1N(C)C + [H] | 390
N-H: C[N]C1CCC1N(C)C + [H] | 392
C-H: CNC1[CH]CC1N(C)C + [H] | 422
C-H: CNC1C[CH]C1N(C)C + [H] | 428

**C=C(O)CC(F)F**

C-C: [CH2]C(=C)O + F[CH]F | 348
O-H: C=C([O])CC(F)F + [H] | 358
C-H: C=C(O)[CH]C(F)F + [H] | 377
C-H: C=C(O)C[C](F)F + [H] | 428
C-C: C=[C]O + [CH2]C(F)F | 434
C-O: C=[C]CC(F)F + [OH] | 461
C-H: [CH]=C(O)CC(F)F + [H] | 476
C-F: C=C(O)C[CH]F + [F] | 509

**CC(CCl)CCN**

C-C: [CH2]C(C)CCl + [CH2]N | 346
C-N: [CH2]CC(C)CCl + [NH2] | 359
C-Cl: [CH2]C(C)CCN + [Cl] | 362
C-C: C[CH]CCl + [CH2]CN | 366
C-C: [CH3] + NCC[CH]CCl | 367
C-C: C[CH]CCN + [CH2]Cl | 368
C-H: CC(CCl)C[CH]N + [H] | 384
C-H: C[C](CCl)CCN + [H] | 398
C-H: CC([CH]Cl)CCN + [H] | 410
C-H: CC([CH]CN)CCl + [H] | 416
N-H: CC(CCl)CC[NH] + [H] | 417
C-H: [CH2]C(CCl)CCN + [H] | 427

**O=CC1CC(O)C(=O)O1**

C-C: [CH]=O + O=C1O[CH]CC1O | 333
C-H: O=CC1C[C](O)C(=O)O1 + [H] | 353
C-H: O=C[C]1CC(O)C(=O)O1 + [H] | 355
C-O: O=CC1C[CH]C(=O)O1 + [OH] | 373
C-H: O=[C]C1CC(O)C(=O)O1 + [H] | 378
C-H: O=CC1[CH]C(O)C(=O)O1 + [H] | 422
O-H: [O]C1CC(C=O)OC1=O + [H] | 451

**O=C(S)C1CCCN1**

C-C: O=[C]S + [CH]1CCCN1 | 310
C-H: O=C(S)[C]1CCCN1 + [H] | 310
C-S: O=[C]C1CCCN1 + [SH] | 311
S-H: O=C([S])C1CCCN1 + [H] | 346
C-H: O=C(S)C1CC[CH]N1 + [H] | 383
N-H: O=C(S)C1CCC[N]1 + [H] | 389
C-H: O=C(S)C1[CH]CCN1 + [H] | 405
C-H: O=C(S)C1C[CH]CN1 + [H] | 408

**CC(C)(C)C(CO)CO**

C-C: C[C](C)C + OC[CH]CO | 350
C-C: CC(C)(C)[CH]CO + [CH2]O | 355
C-C: [CH3] + C[C](C)C(CO)CO | 356
C-H: CC(C)(C)C([CH]O)CO + [H] | 391
C-O: [CH2]C(CO)C(C)(C)C + [OH] | 396
C-H: CC(C)(C)[C](CO)CO + [H] | 403
C-H: [CH2]C(C)(C)C(CO)CO + [H] | 426
O-H: CC(C)(C)C(C[O])CO + [H] | 438